Distorted molecules: calculated positions (Å) and forces (eV/Å, ±0.009); atoms in the order of the SMILES, hydrogens last

CP(C)C(=N)COc1ccccc1

Energy above the relaxed shape: 9.182 eV

atom  x (Å)   y (Å)   z (Å)   Fx (eV/Å)  Fy (eV/Å)  Fz (eV/Å)
C1    1.068   -1.250  1.236   6.120      -6.262     -5.216
P2    0.140   -2.601  0.374   -1.238     1.387      2.347
C3    -0.715  -2.898  2.087   -13.657    9.175      -13.287
C4    -1.104  -1.464  -0.538  -7.567     -3.251     8.374
N5    -2.515  -1.276  -0.078  6.147      0.010      -3.499
C6    -0.803  -1.064  -1.783  -1.582     11.094     -1.139
O7    0.387   -0.286  -1.820  3.096      1.488      0.379
C8    0.531   1.037   -1.265  -6.305     -3.538     0.150
C9    1.636   1.713   -1.395  5.119      -2.049     -1.644
C10   1.812   2.986   -0.816  10.504     -5.179     -5.608
C11   0.948   3.509   -0.169  -11.000    1.290      3.221
C12   -0.374  2.806   -0.237  -0.618     6.372      5.018
C13   -0.719  1.623   -0.578  5.621      -3.674     -3.881
H14   1.693   -0.854  0.370   -0.030     -0.342     1.286
H15   1.728   -1.778  1.961   -0.351     0.613      -0.475
H16   0.669   -0.478  1.580   -4.304     6.101      3.274
H17   -0.322  -3.397  2.657   8.103      -8.770     11.025
H18   -1.753  -3.663  1.769   2.720      2.044      0.956
H19   -1.334  -1.860  2.440   2.233      -2.912     -0.580
H20   -2.669  -1.843  0.724   0.236      -0.569     1.191
H21   -0.650  -1.696  -2.466  0.913      -5.395     -4.994
H22   -1.587  -0.246  -2.208  0.803      -2.352     0.903
H23   2.595   1.096   -1.822  -2.531     1.798      0.828
H24   2.852   3.323   -0.848  -0.359     0.378      -0.181
H25   0.955   4.453   0.179   0.057      2.790      1.582
H26   -1.097  3.329   0.407   -0.099     0.188      -0.522
H27   -1.539  1.005   -0.519  -2.031     -0.432     0.492

C#C/C=C/C=C/C=C\C1CC1

Energy above the relaxed shape: 0.398 eV

atom  x (Å)   y (Å)   z (Å)   Fx (eV/Å)  Fy (eV/Å)  Fz (eV/Å)
C1    -5.443  -2.412  0.103   -3.182     -0.904     1.248
C2    -4.392  -2.201  -0.434  -0.053     0.072      0.111
C3    -3.173  -1.926  -1.033  2.547      0.738      -0.313
C4    -2.131  -1.270  -0.392  -2.426     -0.984     -0.845
C5    -0.908  -0.979  -1.002  1.236      -0.958     -2.581
C6    0.153   -0.384  -0.450  -0.050     0.703      2.056
C7    1.417   -0.135  -1.094  -0.411     0.447      0.465
C8    2.415   0.525   -0.471  0.989      -0.736     -1.532
C9    2.428   1.004   0.920   0.081      -0.926     0.266
C10   3.206   2.231   1.235   0.332      0.376      0.436
C11   1.692   2.239   1.269   0.303      0.905      -0.157
H12   -6.458  -2.679  0.534   2.156      0.623      -0.828
H13   -3.002  -2.266  -2.062  -0.165     0.128      0.402
H14   -2.310  -0.932  0.595   -0.043     0.272      0.928
H15   -0.739  -1.360  -2.047  -0.459     0.399      0.929
H16   0.032   -0.059  0.623   0.324      -0.210     -1.172
H17   1.515   -0.423  -2.136  0.107      -0.087     0.103
H18   3.338   0.605   -1.087  -0.559     0.267      0.728
H19   2.421   0.231   1.691   0.048      0.140      -0.258
H20   3.721   2.284   2.189   -0.100     -0.078     -0.175
H21   3.737   2.726   0.425   -0.325     -0.095     0.093
H22   1.209   2.779   0.480   -0.215     0.025      -0.300
H23   1.216   2.337   2.220   -0.136     -0.118     0.397

Cc1ccc([C@H]2CN2[N+](=O)[O-])cc1

Energy above the relaxed shape: 6.173 eV

atom  x (Å)   y (Å)   z (Å)   Fx (eV/Å)  Fy (eV/Å)  Fz (eV/Å)
C1    0.079   -3.938  0.850   5.826      4.839      1.461
C2    0.181   -2.405  0.391   -2.313     -2.033     9.282
C3    0.105   -2.093  -0.836  0.314      -2.856     -6.159
C4    0.038   -0.869  -1.267  0.234      9.778      1.524
C5    0.000   0.335   -0.253  0.164      -4.810     -1.553
C6    -0.024  1.733   -0.755  2.213      -5.338     -4.173
C7    -1.140  2.514   -0.396  -3.581     6.158      -5.583
N8    0.070   2.708   0.138   4.111      4.176      6.017
N9    0.822   3.971   -0.219  14.514     -24.680    -0.597
O10   0.403   4.889   -0.245  -12.605    23.844     -0.107
O11   2.068   3.701   -0.464  -2.085     -0.299     0.566
C12   -0.111  -0.082  1.108   0.411      5.987      -2.012
C13   -0.014  -1.356  1.397   0.790      -4.136     -2.676
H14   1.181   -4.186  0.686   -1.589     -0.767     0.287
H15   -0.558  -4.471  0.334   -2.959     -2.609     -3.158
H16   -0.158  -4.063  1.881   0.035      0.269      0.802
H17   0.129   -2.861  -1.610  0.058      -0.153     0.178
H18   0.166   -0.452  -2.248  -0.233     -0.763     -0.636
H19   0.512   1.847   -1.716  -0.697     0.104      0.425
H20   -1.369  3.502   -1.170  -0.101     -3.075     1.916
H21   -1.915  2.191   0.169   -2.225     -0.850     1.637
H22   -0.153  0.776   1.854   -0.131     -1.520     -0.662
H23   -0.149  -1.614  2.358   -0.150     -1.264     3.224

COCOCOCCC(C)=O

Energy above the relaxed shape: 2.464 eV

atom  x (Å)   y (Å)   z (Å)   Fx (eV/Å)  Fy (eV/Å)  Fz (eV/Å)
C1    0.859   4.112   1.772   -1.996     -1.815     -2.234
O2    1.688   3.043   1.253   2.296      3.425      6.645
C3    1.419   2.553   0.117   -3.428     -3.955     0.972
O4    0.201   1.791   0.260   -1.336     0.212      -1.243
C5    0.322   0.622   1.006   -0.746     -0.557     -4.562
O6    1.051   -0.346  0.327   0.033      -1.203     -1.885
C7    0.360   -0.915  -0.907  3.653      -2.867     3.468
C8    -0.395  -2.173  -0.440  -4.810     6.094      -0.404
C9    -1.171  -2.743  -1.507  -0.415     -1.264     -5.192
C10   -2.023  -3.947  -1.295  0.175      -1.782     0.783
O11   -1.083  -2.368  -2.702  0.107      0.195      2.304
H12   1.191   4.462   2.696   1.063      0.325      1.222
H13   0.772   4.900   1.034   0.298      0.342      -0.101
H14   -0.192  3.737   1.908   0.919      0.138      -0.047
H15   1.264   3.244   -0.552  -1.303     3.514      -4.154
H16   2.141   1.903   -0.149  2.672      -2.094     -1.049
H17   -0.621  0.220   1.219   -1.851     0.003      0.185
H18   0.805   0.788   1.841   2.643      0.849      4.366
H19   1.203   -1.307  -1.527  -0.724     0.949      0.212
H20   -0.206  -0.185  -1.337  -1.521     1.684      -1.322
H21   0.079   -2.855  0.079   2.871      -3.147     2.547
H22   -1.287  -1.797  0.266   1.836      -0.681     -0.909
H23   -2.717  -3.748  -0.472  -0.278     -0.208     -0.304
H24   -1.376  -4.796  -0.903  -0.573     0.956      -0.378
H25   -2.506  -4.342  -2.233  0.415      0.889      1.083